Enthalpies of homolysis of CCC1COC(OS(=O)(=O)O)C1 (computed, gas phase, 298.15 K, machine-learned potential, ±0.02 eV):

| bond | radicals formed | enthalpy of homolysis (eV) |
| --- | --- | --- |
| O-H | CCC1COC(OS([O])(=O)=O)C1 + [H] | 4.854 |
| C-H | [CH2]CC1COC(OS(=O)(=O)O)C1 + [H] | 4.408 |
| C-H | CCC1[CH]C(OS(=O)(=O)O)OC1 + [H] | 4.355 |
| C-H | CCC1CO[C](OS(=O)(=O)O)C1 + [H] | 4.323 |
| C-H | C[CH]C1COC(OS(=O)(=O)O)C1 + [H] | 4.292 |
| C-H | CC[C]1COC(OS(=O)(=O)O)C1 + [H] | 4.231 |
| C-H | CCC1[CH]OC(OS(=O)(=O)O)C1 + [H] | 4.206 |
| C-O | CCC1C[CH]OC1 + [O]S(=O)(=O)O | 4.172 |
| O-S | CCC1COC(O[S](=O)=O)C1 + [OH] | 4.130 |
| C-C | [CH3] + [CH2]C1COC(OS(=O)(=O)O)C1 | 3.897 |
| C-C | [CH2]C + O=S(=O)(O)OC1C[CH]CO1 | 3.821 |
| O-S | CCC1COC([O])C1 + O=[S](=O)O | 3.764 |